Geometry, computed (gas phase, Å, at the energy minimum)

**CCOc1c(CSC)ccc(C=O)c1/C=N/O, C12H15NO3S**

32
CCOc1c(CSC)ccc(C=O)c1/C=N/O
H 0.939 -3.043 -1.065
N -0.936 0.916 3.237
H -0.388 2.440 0.535
H 0.671 1.901 -0.785
C -0.942 3.185 -1.414
C -0.035 -1.139 -0.976
O -1.725 1.926 3.796
C -0.608 -0.189 -0.125
H 3.644 -0.297 -2.847
C 0.504 -2.296 -0.414
C -0.678 -0.397 1.259
C 2.753 -0.849 -2.557
H -1.023 -1.409 3.811
H -0.913 -0.417 -2.786
C 0.469 -2.506 0.955
H -1.311 2.067 4.650
C -0.360 2.129 -0.512
O -1.153 0.938 -0.679
H -0.392 4.117 -1.296
C -0.253 -1.935 3.236
S 1.341 0.175 -3.000
H 2.783 -1.034 -1.485
C -0.004 -0.914 -2.455
H 2.729 -1.793 -3.098
C -0.131 -1.574 1.798
H -1.987 3.365 -1.169
O 0.430 -2.794 3.751
H 0.872 -3.406 1.395
H -2.167 1.189 1.614
C -1.342 0.638 2.058
H 0.087 -1.866 -2.979
H -0.875 2.871 -2.454

Rotational constants (GHz): 0.551, 0.309, 0.215

**CN([C@@H]1CC[C@H](C(N)=O)O1)[C@@H]1C[C@@H]2CCC[C@@H]21, C13H22N2O2**

39
CN([C@@H]1CC[C@H](C(N)=O)O1)[C@@H]1C[C@@H]2CCC[C@@H]21
H -1.597 3.733 -1.772
H -2.421 -1.163 -1.665
C 0.021 2.975 -0.584
H 2.889 -2.415 1.415
H -1.029 -0.816 -2.714
H -0.198 1.184 -2.689
N -0.755 -0.260 -0.697
H 1.634 -1.246 3.493
H -0.076 3.607 -2.673
H -0.012 3.871 0.030
H 1.305 -2.952 3.184
C -1.323 -1.140 -1.719
H 1.061 -3.588 0.417
O 2.275 3.533 -1.100
H -1.143 -3.040 0.862
H 1.080 -2.149 -0.591
C -1.093 -0.823 0.609
H 1.139 0.625 -0.570
C 1.937 -1.886 1.412
C 1.497 2.644 -0.799
H 0.412 0.340 1.714
H -2.393 1.056 -0.618
C 1.223 -1.947 2.765
C 0.932 -2.505 0.429
C -1.317 1.080 -0.851
H 2.144 -0.849 1.146
N 1.846 1.347 -0.652
H -0.957 -2.151 -1.564
C -0.504 -0.216 1.897
H 2.791 1.102 -0.890
C -0.228 -1.647 2.419
O -0.707 1.955 0.088
C -0.470 -2.191 0.975
H -1.174 0.411 2.478
H -2.189 -0.895 0.702
H -1.907 1.583 -2.901
C -0.699 3.134 -1.918
C -1.053 1.684 -2.235
H -0.940 -1.985 3.169

Rotational constants (GHz): 0.802, 0.345, 0.295